**Conformers, calculated (isolated molecules, atoms numbered as in the SMILES, hydrogens last, ±0.004 eV)**

**C1CCN[C@@H]2CCCC[C@@H]2CC1**

conformer: shape | ΔE (eV)
1: N4 on C5 equatorial; C11 on C10 axial | 0.000
2: differs in other angles | 0.131
3: N4 on C5 axial; C11 on C10 equatorial | 0.135
4: differs in other angles | 0.205
5: differs in other angles | 0.336

**C1CCN[C@@H]2CCCC[C@H]2CC1**

1: N4 on C5 equatorial; C11 on C10 equatorial | 0.000
2: N4 on C5 equatorial; C11 on C10 equatorial | 0.039
3: N4 on C5 equatorial; C11 on C10 equatorial | 0.042
4: N4 on C5 equatorial; C11 on C10 equatorial | 0.108
5: differs in other angles | 0.291

**C1CCN[C@@H]2CCCC[C@@H]3CSCC[C@@]32CC1**

1: differs in other angles | 0.000
2: C9 on C10 equatorial; C16 on C15 equatorial; C5 on C15 axial | 0.063
3: differs in other angles | 0.156
4: C9 on C10 axial; C16 on C15 axial; C5 on C15 equatorial | 0.233
5: C9 on C10 axial; C16 on C15 axial; C5 on C15 equatorial | 0.264

**C1CCN[C@@H]2CCCC[C@@H]3CSCC[C@]32CC1**

1: differs in other angles | 0.000
2: C9 on C10 equatorial; C16 on C15 axial; C5 on C15 equatorial | 0.041
3: C9 on C10 equatorial; C16 on C15 axial; C5 on C15 equatorial | 0.045
4: differs in other angles | 0.191
5: C9 on C10 equatorial; C16 on C15 axial; C5 on C15 equatorial | 0.283

**C1CCN[C@@H]2CCCC[C@H]3CSCC[C@@]32CC1**

1: C9 on C10 equatorial; C16 on C15 axial; C5 on C15 equatorial | 0.000
2: C9 on C10 equatorial; C16 on C15 axial; C5 on C15 equatorial | 0.079
3: C9 on C10 equatorial; C16 on C15 axial; C5 on C15 equatorial | 0.130
4: C9 on C10 equatorial; C16 on C15 axial; C5 on C15 equatorial | 0.234
5: C9 on C10 equatorial; C16 on C15 axial; C5 on C15 equatorial | 0.292

**C1CCN[C@@H]2CCCC[C@H]3CSCC[C@]32CC1**

1: C9 on C10 axial; C16 on C15 axial; C5 on C15 equatorial | 0.000
2: differs in other angles | 0.148
3: C9 on C10 axial; C16 on C15 axial; C5 on C15 equatorial | 0.288
4: C9 on C10 axial; C16 on C15 axial; C5 on C15 equatorial | 0.309
5: differs in other angles | 0.336